**Computed bonds broken and formed (isolated molecules, 298.15 K, bond dissociation enthalpies in kcal/mol, ±0.6 kcal/mol)**

CC(C)(C)CCCCCCc1ccccc1 + Cl → ClCc1ccccc1 + CCCCCC(C)(C)C
Broken: C-C in CC(C)(C)CCCCCCc1ccccc1 77.2, Cl-H in Cl 103.0
Formed: C-Cl in ClCc1ccccc1 71.6, C-H in CCCCCC(C)(C)C 101.4
ΔH = 180.2 - 173.0 = 7.2 kcal/mol

CC(C)(C)CCCCCCl + O → CC(C)(C)CCCCO + CCl
Broken: C-C in CC(C)(C)CCCCCCl 88.7, O-H in O 118.6
Formed: C-O in CC(C)(C)CCCCO 94.0, C-H in CCl 99.1
ΔH = 207.3 - 193.1 = 14.2 kcal/mol